Conformers of C=C(C)c1ccc(COC)[nH]1 (computed, isolated molecules, atoms numbered as in the SMILES, hydrogens last, ±0.4 kJ/mol)

conformer	shape	ΔE (kJ/mol)
1	C1-C2-C4-C5 -180°; C6-C7-C8-O9 -131°; C7-C8-O9-C10 67°	0.0
2	C1-C2-C4-C5 178°; C6-C7-C8-O9 145°; C7-C8-O9-C10 176°	3.7
3	C1-C2-C4-C5 1°; C6-C7-C8-O9 179°; C7-C8-O9-C10 -180°	11.1